Electron affinities of radicals (calculated, isolated molecules, 298.15 K, from a machine-learned potential, ±2 kJ/mol)

| radical | anion | electron affinity (kJ/mol) |
| --- | --- | --- |
| [O]CC1CCCC(C2CC2)C1 | [O-]CC1CCCC(C2CC2)C1 | 186.4 |
| [O]CC1CCCC(CO)C1 | [O-]CC1CCCC(CO)C1 | 196.3 |
| [O]CC1CCCC(S)C1 | [O-]CC1CCCC(S)C1 | 198.1 |
| [O]C1CCCC(c2ccccc2)C1 | [O-]C1CCCC(c2ccccc2)C1 | 204.3 |
| [O]CC1CCCC(F)C1 | [O-]CC1CCCC(F)C1 | 205.6 |
| [O]C1CCCC(CO)C1 | [O-]C1CCCC(CO)C1 | 206.4 |
| OCC1CCCC([S])C1 | OCC1CCCC([S-])C1 | 237.1 |
| [O]CC1CCCC(O)C1 | [O-]CC1CCCC(O)C1 | 246.9 |